Calculated conformers (gas phase, atoms numbered as in the SMILES, hydrogens last, ±0.004 eV):

**CCc1nc(C(C)C)c[nH]1**

conformer: shape | ΔE (eV)
1: C1-C2-C3-N4 95°; N4-C5-C6-C7 -59° | 0.000
2: C1-C2-C3-N4 18°; N4-C5-C6-C7 -63° | 0.000
3: C1-C2-C3-N4 -107°; N4-C5-C6-C7 -178° | 0.002
4: C1-C2-C3-N4 -87°; N4-C5-C6-C7 -61° | 0.003

**CCc1nc(C(F)(F)F)c[nH]1**

1: C1-C2-C3-N4 -72°; N4-C5-C6-F7 -60° | 0.000
2: C1-C2-C3-N4 -86°; N4-C5-C6-F7 -180° | 0.000

**CCc1nc(CN)c[nH]1**

1: C1-C2-C3-N4 45°; N4-C5-C6-N7 59°; C5-C6-N7-H17 -56° | 0.000
2: C1-C2-C3-N4 -97°; N4-C5-C6-N7 -59°; C5-C6-N7-H17 55° | 0.004
3: C1-C2-C3-N4 -94°; N4-C5-C6-N7 59°; C5-C6-N7-H17 -56° | 0.004
4: C1-C2-C3-N4 -92°; N4-C5-C6-N7 -60°; C5-C6-N7-H17 168° | 0.037

**CCc1nc(Cc2ccccc2)c[nH]1**

1: C1-C2-C3-N4 -72°; N4-C5-C6-C7 -180°; C5-C6-C7-C8 -90° | 0.000
2: C1-C2-C3-N4 -84°; N4-C5-C6-C7 179°; C5-C6-C7-C8 -81° | 0.002
3: C1-C2-C3-N4 -40°; N4-C5-C6-C7 76°; C5-C6-C7-C8 -59° | 0.022
4: C1-C2-C3-N4 -42°; N4-C5-C6-C7 -74°; C5-C6-C7-C8 -116° | 0.026
5: C1-C2-C3-N4 -73°; N4-C5-C6-C7 -74°; C5-C6-C7-C8 -115° | 0.028

**CCc1nc(O)c[nH]1**

1: C1-C2-C3-N4 -53°; N4-C5-O6-H14 0° | 0.000
2: C1-C2-C3-N4 -85°; N4-C5-O6-H14 -180° | 0.159

**CN(C)c1c[nH]c(C=O)n1**

1: C1-N2-C4-C5 149°; N6-C7-C8-O9 0° | 0.000
2: C1-N2-C4-C5 -16°; N6-C7-C8-O9 180° | 0.252